# Proton affinities of NC(=O)CCCCCC=O (computed, gas phase, 298.15 K, ±0.5 kcal/mol)

{"ion_formed": "NC(=[OH+])CCCCCC=O", "atom": "O", "proton_affinity_kcal_per_mol": 222.2}